Enthalpies of isomers, computed (isolated molecules, 298.15 K, ±0.4 kcal/mol)

C5H3NO3S

isomer: enthalpy above the lowest of these (kcal/mol)
O=Cc1cscc1[N+](=O)[O-]: 80.0
O=Cc1ccc([N+](=O)[O-])s1: 79.7
O=Cc1nscc1C(=O)O: 2.5
O=Cc1csc(C(=O)O)n1: 0.5
O=Cc1nc(C(=O)O)cs1: 0.0

C12H11NO4

C=C[C@@H]1C(=O)OC[C@@H]1c1ccc([N+](=O)[O-])cc1: 0.7
C=C[C@@H]1C(=O)OC[C@H]1c1ccc([N+](=O)[O-])cc1: 0.0